## Reaction energies, computed (gas phase, 298.15 K, ±0.8 kcal/mol)

{"reaction": "NC(=O)C1CCN(C(N)=O)C(=O)C1 + O ⇌ N + NC(=O)N1CCC(C(=O)O)CC1=O", "type": "hydrolysis of the C(=O)-N bond", "delta_h_kcal_per_mol": 1.3}
{"reaction": "NC(=O)C1CCN(C(N)=O)C(=O)C1 + C ⇌ CC1CCN(C(N)=O)C(=O)C1 + NC=O", "type": "exchange of groups with methane", "delta_h_kcal_per_mol": 7.2}
{"reaction": "NC(=O)C1CCN(C(N)=O)C(=O)C1 + ClCl ⇌ NC(=O)N1CCC(Cl)(C(N)=O)CC1=O + Cl", "type": "chlorination of a saturated carbon", "delta_h_kcal_per_mol": -31.0}
{"reaction": "NC(=O)C1CCN(C(N)=O)C(=O)C1 + ClCl ⇌ NC(=O)C1CCN(C(N)=O)C(=O)C1Cl + Cl", "type": "chlorination of a saturated carbon", "delta_h_kcal_per_mol": -25.9}
{"reaction": "NC(=O)C1CCN(C2CC2)C(=O)C1 + [H][H] ⇌ CC(C)N1CCC(C(N)=O)CC1=O", "type": "opening of the three-membered ring with hydrogen", "delta_h_kcal_per_mol": -38.9}
{"reaction": "NC(=O)C1CCN(C2CC2)C(=O)C1 + C ⇌ CC1CCN(C2CC2)C(=O)C1 + NC=O", "type": "exchange of groups with methane", "delta_h_kcal_per_mol": 8.0}
{"reaction": "NC(=O)C1CCN(C2CC2)C(=O)C1 + ClCl ⇌ NC(=O)C1CCN(C2(Cl)CC2)C(=O)C1 + Cl", "type": "chlorination of a saturated carbon", "delta_h_kcal_per_mol": -30.5}
{"reaction": "NC(=O)C1CCN(C2CC2)C(=O)C1 + O ⇌ N + O=C(O)C1CCN(C2CC2)C(=O)C1", "type": "hydrolysis of the C(=O)-N bond", "delta_h_kcal_per_mol": 1.8}
{"reaction": "NC(=O)C1CCN(Cc2ccccc2)C(=O)C1 + O ⇌ N + O=C(O)C1CCN(Cc2ccccc2)C(=O)C1", "type": "hydrolysis of the C(=O)-N bond", "delta_h_kcal_per_mol": 0.9}
{"reaction": "NC(=O)C1CCN(Cc2ccccc2)C(=O)C1 + C ⇌ CC1CCN(Cc2ccccc2)C(=O)C1 + NC=O", "type": "exchange of groups with methane", "delta_h_kcal_per_mol": 7.4}
{"reaction": "NC(=O)C1CCN(Cc2ccccc2)C(=O)C1 + ClCl ⇌ NC(=O)C1CCN(Cc2cccc(Cl)c2)C(=O)C1 + Cl", "type": "chlorination of the aromatic ring", "delta_h_kcal_per_mol": -29.7}
{"reaction": "NC(=O)C1CCN(Cc2ccccc2)C(=O)C1 + ClCl ⇌ NC(=O)C1CCN(Cc2ccccc2Cl)C(=O)C1 + Cl", "type": "chlorination of the aromatic ring", "delta_h_kcal_per_mol": -30.1}
{"reaction": "NC(=O)C1CCN(F)C(=O)C1 + O ⇌ N + O=C(O)C1CCN(F)C(=O)C1", "type": "hydrolysis of the C(=O)-N bond", "delta_h_kcal_per_mol": 1.9}
{"reaction": "NC(=O)C1CCN(F)C(=O)C1 + ClCl ⇌ NC(=O)C1(Cl)CCN(F)C(=O)C1 + Cl", "type": "chlorination of a saturated carbon", "delta_h_kcal_per_mol": -30.3}
{"reaction": "NC(=O)C1CCN(F)C(=O)C1 + ClCl ⇌ NC(=O)C1CC(=O)N(F)CC1Cl + Cl", "type": "chlorination of a saturated carbon", "delta_h_kcal_per_mol": -28.2}
{"reaction": "NC(=O)C1CCN(F)C(=O)C1 + C ⇌ CC1CCN(F)C(=O)C1 + NC=O", "type": "exchange of groups with methane", "delta_h_kcal_per_mol": 7.4}